Calculated positions (Å), relaxed molecules. Atoms in no particular order

atom x y z
C1 2.75 -0.19 1.61
H2 -1.74 -0.55 -2.85
H3 -3.20 -1.54 -0.35
H4 0.32 0.66 1.51
C5 -2.23 -1.32 -2.26
H6 -1.53 -2.15 -2.13
C7 -2.67 -0.77 -0.91
H8 3.59 0.97 3.10
C9 -1.57 -0.24 -0.05
H10 -1.88 0.18 0.90
H11 -3.40 0.03 -1.06
N12 1.21 1.69 -0.07
O13 1.81 -0.50 0.67
O14 0.64 2.69 0.32
H15 -3.08 -1.69 -2.82
C16 0.74 0.36 0.55
O17 2.07 1.64 -0.93
C18 -0.28 -0.22 -0.36
H19 0.10 -0.62 -1.30
H20 2.04 1.67 2.38
C21 2.78 0.88 2.40
H22 3.51 -0.96 1.64

SMILES: C=CO[C@H](/C=C/CC)[N+](=O)[O-]

atom x y z
H1 2.20 -2.35 0.84
N2 1.09 -0.20 -1.42
H3 2.95 -0.22 1.62
H4 -2.85 -0.31 0.43
C5 -0.92 -0.06 -0.38
H6 -2.83 0.39 -1.17
H7 -0.46 0.82 -2.25
N8 3.38 -0.64 0.81
N9 -0.17 0.29 -1.45
C10 1.14 -0.88 -0.27
H11 -3.45 2.11 0.53
C12 -2.41 1.80 0.41
C13 -0.09 -0.83 0.41
H14 -1.93 1.81 1.39
H15 3.59 0.13 0.18
H16 -0.35 -1.29 1.35
H17 2.91 -1.96 -0.72
C18 -2.32 0.40 -0.21
C19 2.42 -1.53 0.15
H20 -1.91 2.53 -0.22

SMILES: CCc1cc(CN)n[nH]1

atom x y z
C1 0.71 1.33 2.15
H2 -0.98 -1.06 -1.30
H3 1.00 -4.39 0.52
C4 0.32 1.59 -1.15
H5 -1.06 -3.34 -0.37
C6 -0.04 2.38 1.84
C7 -0.09 -1.50 -0.88
H8 0.87 0.48 1.50
C9 1.11 -0.78 -0.89
C10 1.18 0.60 -1.41
F11 -3.15 -0.08 -0.45
C12 2.27 -1.39 -0.42
C13 -0.13 -2.80 -0.37
O14 -0.76 2.60 0.71
O15 -2.01 1.76 -0.97
C16 -0.83 1.54 -0.21
H17 -0.15 3.23 2.51
C18 1.03 -3.39 0.13
F19 -4.15 1.66 -1.23
H20 0.49 2.57 -1.59
H21 1.19 1.32 3.12
H22 3.21 -0.85 -0.44
H23 2.04 0.83 -2.03
H24 -0.91 0.59 0.32
F25 -3.39 1.66 0.79
C26 -3.15 1.26 -0.46
C27 2.23 -2.68 0.10
H28 3.14 -3.14 0.47

SMILES: C=CO[C@H](/C=C\c1ccccc1)OC(F)(F)F